Computed geometry (gas phase, Å, at the energy minimum)

27
C13H13N
C 1.09 1.94 -2.30
C 1.48 -0.61 -0.23
C 1.34 0.40 0.84
C -2.88 -0.61 -0.25
H -4.66 -1.38 0.68
H -3.25 -0.75 -1.25
C -1.94 -0.20 2.33
H 0.28 1.39 2.32
H -1.02 0.22 -0.90
N 0.11 2.47 -2.60
H 1.56 -0.78 -2.43
C 2.31 1.21 -1.92
H 0.73 -1.39 -0.23
C 2.87 -1.01 -0.68
H 2.25 0.91 1.14
H -3.82 -1.01 2.98
C 0.21 0.69 1.50
C -1.12 0.12 1.25
C -3.67 -0.96 0.84
C -1.61 -0.08 -0.05
H 3.02 1.28 -2.74
C 1.99 -0.23 -1.60
C -3.20 -0.75 2.13
H 2.75 1.71 -1.06
H 3.06 -2.05 -0.90
H 3.70 -0.49 -0.21
H -1.58 -0.04 3.34
SMILES: N#CC[C@H]1C[C@H]1/C=C\c1ccccc1

27
C13H13N
C 3.26 2.32 -2.44
H -2.73 -0.14 -0.20
C 3.42 1.22 -1.60
H -3.50 -0.30 1.43
H 1.87 3.75 -3.22
H -2.92 -2.23 2.87
H 2.48 -0.16 -0.27
C 2.34 0.71 -0.90
C -1.40 -3.62 2.59
C -2.65 -0.51 0.81
C -0.09 -0.04 0.76
C -0.10 0.81 -0.27
C 2.01 2.90 -2.57
C 1.08 1.30 -1.01
H -1.29 -0.39 2.53
H -3.23 -3.43 1.63
H 4.39 0.75 -1.51
H 0.86 -0.42 1.14
C -1.30 -0.53 1.46
C -2.46 -2.78 2.05
H -1.05 1.21 -0.60
H -0.05 2.85 -1.96
C 0.93 2.39 -1.86
C -1.94 -1.82 1.01
H -1.51 -2.28 0.13
H 4.11 2.71 -3.00
N -0.54 -4.28 3.01
SMILES: N#CC[C@H]1C[C@@H]1/C=C/c1ccccc1

27
C13H13N
C -2.52 1.03 -2.72
C 0.88 -2.69 1.51
H 3.07 1.42 1.73
H -3.01 -0.90 -3.53
H -1.30 2.66 0.85
H -1.91 2.80 -1.68
C 1.92 -0.48 1.80
H -2.94 1.57 -3.55
N -0.13 -3.25 1.53
C -1.94 1.72 -1.67
C 2.13 -1.93 1.46
C -2.02 -1.06 -1.63
H 2.84 -2.39 2.15
C -1.43 -0.37 -0.58
H 0.73 2.14 1.93
C 0.41 1.50 1.11
H -2.06 -2.14 -1.60
C -0.75 1.78 0.52
C -1.37 1.03 -0.59
H 1.60 -0.28 2.81
C 1.35 0.43 0.74
H -1.05 -0.92 0.27
H 1.16 -0.04 -0.22
H 2.55 -2.02 0.46
C -2.56 -0.36 -2.71
C 2.80 0.55 1.15
H 3.55 0.21 0.46
SMILES: N#CC[C@H]1C[C@@H]1/C=C\c1ccccc1

48
C13H25N7O2S
C -1.26 2.88 -1.62
C -3.35 -0.80 1.43
H 5.51 -2.09 0.63
C -2.75 1.21 -0.58
N -3.25 -2.17 0.94
H 0.58 -3.23 1.04
H 0.59 -0.86 0.88
C -2.35 1.85 -1.89
C 3.36 0.95 1.80
N 4.47 0.19 1.56
H -1.26 -0.57 1.98
C -4.38 -0.06 0.61
H 0.64 2.99 -0.59
H -1.67 3.69 -1.02
H -3.22 2.33 -2.34
N 2.42 0.70 0.93
N 2.23 -0.80 -1.02
C 2.94 -0.26 0.07
C -0.09 2.24 -0.88
H 4.81 -1.25 -2.09
H 3.31 1.64 2.62
H -2.21 0.90 2.11
N -0.56 1.59 0.34
H -3.04 2.02 0.11
H 0.40 1.54 -1.56
H 5.36 0.25 2.02
H -4.53 0.61 -1.32
C -2.04 0.02 1.48
O 1.46 -1.95 -0.62
C 0.31 -1.58 0.12
H -2.43 -2.62 1.31
N 5.21 -1.41 -0.06
C 4.96 -2.03 -1.35
N -3.82 0.25 -0.71
H -3.71 -0.85 2.46
O -0.18 -2.77 0.67
H -0.90 3.31 -2.56
H 4.08 -2.68 -1.36
H -3.09 -2.13 -0.06
C -1.55 0.56 0.14
C 4.22 -0.58 0.45
S -0.94 -0.84 -0.97
H 5.84 -2.60 -1.63
H 1.55 -0.14 -1.37
H -2.00 1.09 -2.59
H -4.68 0.86 1.14
H -5.26 -0.69 0.49
H 0.25 1.25 0.85
SMILES: CNc1[nH]cnc1NO[C@H](O)S[C@]12C[C@H](N)CN[C@@H]1CCCN2